Tautomers (calculated, gas phase, 298.15 K, ±0.7 kcal/mol):

tautomer A: tautomer B | ΔH (A to B) (kcal/mol) | ΔG (A to B) (kcal/mol)
C=CC(CC)N=CCc1ccco1: C=CC(CC)NC=Cc1ccco1 | -1.6 | -1.3
OC(CC1CC1)=Nc1cccc(Cl)c1: O=C(CC1CC1)Nc1cccc(Cl)c1 | -11.7 | -11.6
OC(=CC1CC1)Nc1cccc(Cl)c1: O=C(CC1CC1)Nc1cccc(Cl)c1 | -22.8 | -22.8
COC(=O)CNS(=O)(=O)C1=CC=CC(=S)C1: COC(=O)CNS(=O)(=O)c1cccc(S)c1 | -23.0 | -23.4
COC(O)=CNS(=O)(=O)C1=CC=CC(=S)C1: COC(=O)CNS(=O)(=O)c1cccc(S)c1 | -47.4 | -47.8
COC(O)=CNS(=O)(=O)c1cccc(S)c1: COC(=O)CNS(=O)(=O)c1cccc(S)c1 | -24.2 | -24.1
COCNS(=O)(=O)c1cccc(C(=N)O)c1: COCNS(=O)(=O)c1cccc(C(N)=O)c1 | -11.8 | -12.0
C=C(O)Nc1cccc(OCOC(=C)O)c1: CC(=O)Nc1cccc(OCOC(C)=O)c1 | -50.4 | -51.7
C=C(O)OCOc1cccc(N=C(C)O)c1: CC(=O)Nc1cccc(OCOC(C)=O)c1 | -37.0 | -38.3
C=C(O)OCOc1cccc(NC(C)=O)c1: CC(=O)Nc1cccc(OCOC(C)=O)c1 | -25.7 | -27.1
CC(=O)OCOc1cccc(N=C(C)O)c1: CC(=O)Nc1cccc(OCOC(C)=O)c1 | -10.0 | -11.0
C=C(O)COC(=O)c1cccc(C2CC2)c1: CC(=O)COC(=O)c1cccc(C2CC2)c1 | -10.4 | -11.1
CC(O)=COC(=O)c1cccc(C2CC2)c1: CC(=O)COC(=O)c1cccc(C2CC2)c1 | -9.0 | -8.9